Computed bonds broken and formed (gas phase, 298.15 K, bond dissociation enthalpies in kJ/mol, ±3 kJ/mol)

CN(C)c1ccc2ccc([N+](=O)[O-])cc2n1 + C -> CN(C)C + O=[N+]([O-])c1ccc2cccnc2c1
Broken: N-C in CN(C)c1ccc2ccc([N+](=O)[O-])cc2n1 408.9, C-H in C 438.0
Formed: N-C in CN(C)C 329.9, C-H in O=[N+]([O-])c1ccc2cccnc2c1 446.6
ΔH = 846.9 - 776.5 = 70.4 kJ/mol

COC(=O)c1ccc2ccc(Br)nc2c1 + Cl -> Clc1ccc2ccc(Br)nc2c1 + COC=O
Broken: C-C in COC(=O)c1ccc2ccc(Br)nc2c1 449.9, Cl-H in Cl 431.1
Formed: C-Cl in Clc1ccc2ccc(Br)nc2c1 404.3, C-H in COC=O 415.9
ΔH = 881.0 - 820.2 = 60.8 kJ/mol

COC(=O)c1ccc2ccc(C3CC3)nc2c1 + BrBr -> BrC1CC1 + COC(=O)c1ccc2ccc(Br)nc2c1
Broken: C-C in COC(=O)c1ccc2ccc(C3CC3)nc2c1 461.8, Br-Br in BrBr 192.5
Formed: C-Br in BrC1CC1 324.3, C-Br in COC(=O)c1ccc2ccc(Br)nc2c1 322.4
ΔH = 654.3 - 646.7 = 7.6 kJ/mol